# Conformers, calculated (gas phase, atoms numbered as in the SMILES, hydrogens last, from a machine-learned potential, ±0.4 kJ/mol)

## C[Si](C)(C)/C=C/[C@@H]1C[C@@H]1CC(=O)O

conformer,shape,energy above the lowest (kJ/mol)
1,C1-Si2-C5-C6 115°; C5-C6-C7-C8 -161°; C8-C9-C10-C11 -135°; C9-C10-C11-O12 133°; C10-C11-O13-H31 180°,0.0
2,C1-Si2-C5-C6 -166°; C5-C6-C7-C8 -14°; C8-C9-C10-C11 -147°; C9-C10-C11-O12 1°; C10-C11-O13-H31 -180°,3.2
3,C1-Si2-C5-C6 121°; C5-C6-C7-C8 -12°; C8-C9-C10-C11 83°; C9-C10-C11-O12 1°; C10-C11-O13-H31 -180°,3.3
4,C1-Si2-C5-C6 -120°; C5-C6-C7-C8 129°; C8-C9-C10-C11 87°; C9-C10-C11-O12 10°; C10-C11-O13-H31 -178°,11.2

## C[Si](C)(C)/C=C/[C@@H]1C[C@H]1CC(=O)O

conformer,shape,energy above the lowest (kJ/mol)
1,C1-Si2-C5-C6 -114°; C5-C6-C7-C8 -5°; C8-C9-C10-C11 154°; C9-C10-C11-O12 3°; C10-C11-O13-H31 -179°,0.0
2,C1-Si2-C5-C6 -121°; C5-C6-C7-C8 98°; C8-C9-C10-C11 159°; C9-C10-C11-O12 15°; C10-C11-O13-H31 -178°,0.4
3,C1-Si2-C5-C6 -118°; C5-C6-C7-C8 -7°; C8-C9-C10-C11 -87°; C9-C10-C11-O12 -14°; C10-C11-O13-H31 178°,1.6
4,C1-Si2-C5-C6 119°; C5-C6-C7-C8 85°; C8-C9-C10-C11 -87°; C9-C10-C11-O12 -12°; C10-C11-O13-H31 178°,1.8

## C[Si](C)(C)/C=C/[C@@H]1C[C@H]1CCO

conformer,shape,energy above the lowest (kJ/mol)
1,C1-Si2-C5-C6 123°; C5-C6-C7-C8 -148°; C8-C9-C10-C11 143°; C9-C10-C11-O12 59°; C10-C11-O12-H32 -71°,0.0
2,C1-Si2-C5-C6 -122°; C5-C6-C7-C8 68°; C8-C9-C10-C11 -88°; C9-C10-C11-O12 63°; C10-C11-O12-H32 -53°,5.3
3,C1-Si2-C5-C6 58°; C5-C6-C7-C8 -145°; C8-C9-C10-C11 152°; C9-C10-C11-O12 64°; C10-C11-O12-H32 -173°,5.3
4,C1-Si2-C5-C6 120°; C5-C6-C7-C8 93°; C8-C9-C10-C11 154°; C9-C10-C11-O12 61°; C10-C11-O12-H32 66°,7.2

## C[Si](C)(C)/C=C\[C@@H]1C[C@@H]1CCO

conformer,shape,energy above the lowest (kJ/mol)
1,C1-Si2-C5-C6 -173°; C5-C6-C7-C8 -162°; C8-C9-C10-C11 -156°; C9-C10-C11-O12 77°; C10-C11-O12-H32 -43°,0.0
2,C1-Si2-C5-C6 -174°; C5-C6-C7-C8 -165°; C8-C9-C10-C11 -150°; C9-C10-C11-O12 -62°; C10-C11-O12-H32 169°,2.4
3,C1-Si2-C5-C6 65°; C5-C6-C7-C8 -154°; C8-C9-C10-C11 88°; C9-C10-C11-O12 63°; C10-C11-O12-H32 -179°,6.1
4,C1-Si2-C5-C6 -175°; C5-C6-C7-C8 -156°; C8-C9-C10-C11 92°; C9-C10-C11-O12 62°; C10-C11-O12-H32 65°,6.8
5,C1-Si2-C5-C6 -156°; C5-C6-C7-C8 -74°; C8-C9-C10-C11 -166°; C9-C10-C11-O12 62°; C10-C11-O12-H32 -57°,13.3